## Conformers of CS[C@H]1[C@H](COc2csnn2)CS[C@]2(C#N)CCCC[C@H]12, computed (gas phase, atoms numbered as in the SMILES, hydrogens last, ±0.4 kJ/mol)

conformer	shape	energy above the lowest (kJ/mol)
1	C1-S2-C3-C4 -63°; C3-C4-C5-O6 -57°; C4-C5-O6-C7 174°; C5-O6-C7-C8 -170°	0.00
2	C1-S2-C3-C4 152°; C3-C4-C5-O6 -77°; C4-C5-O6-C7 110°; C5-O6-C7-C8 162°	3.11
3	C1-S2-C3-C4 -65°; C3-C4-C5-O6 -56°; C4-C5-O6-C7 -105°; C5-O6-C7-C8 -171°	3.68
4	C1-S2-C3-C4 -61°; C3-C4-C5-O6 -180°; C4-C5-O6-C7 106°; C5-O6-C7-C8 174°	4.50
5	C1-S2-C3-C4 -61°; C3-C4-C5-O6 177°; C4-C5-O6-C7 -77°; C5-O6-C7-C8 -177°	7.32